Computed reaction enthalpies from bond strengths (gas phase, 298.15 K, bond dissociation enthalpies in kcal/mol, ±0.5 kcal/mol)

C#CCN=C(Cc1ccco1)OC + hydrogen bromide, Br → 2-bromofuran, Brc1ccco1 + C#CCN=C(C)OC: ΔH 10.3 kcal/mol
  broken: C-C in C#CCN=C(Cc1ccco1)OC 105.0, Br-H in hydrogen bromide, Br 87.2
  formed: C-Br in 2-bromofuran, Brc1ccco1 85.9, C-H in C#CCN=C(C)OC 96.0

C=C(C)CN=C(C)OC + chlorine, ClCl → C=C(C)CN=C(C)OCCl + hydrogen chloride, Cl: ΔH -29.7 kcal/mol
  broken: C-H in C=C(C)CN=C(C)OC 98.9, Cl-Cl in chlorine, ClCl 57.8
  formed: C-Cl in C=C(C)CN=C(C)OCCl 83.4, H-Cl in hydrogen chloride, Cl 103.0

C=C(C)CN=C(CF)OC + chloromethane, CCl → methane, C + C=C(C)C(Cl)N=C(CF)OC: ΔH -6.8 kcal/mol
  broken: H-C in C=C(C)CN=C(CF)OC 78.6, C-Cl in chloromethane, CCl 83.6
  formed: H-C in methane, C 104.7, C-Cl in C=C(C)C(Cl)N=C(CF)OC 64.3

C=CCCC(=NC)OC + chlorine, ClCl → CN=C(CCl)OC + C=CCCl: ΔH -18.2 kcal/mol
  broken: C-C in C=CCCC(=NC)OC 67.8, Cl-Cl in chlorine, ClCl 57.8
  formed: C-Cl in CN=C(CCl)OC 74.4, C-Cl in C=CCCl 69.4

C=CCCC(=NCCC(C)=O)OC + hydrogen, [H][H] → C=CCCC(=N)OC + 2-butanone, CCC(C)=O: ΔH -15.2 kcal/mol
  broken: N-C in C=CCCC(=NCCC(C)=O)OC 80.4, H-H in hydrogen, [H][H] 104.1
  formed: N-H in C=CCCC(=N)OC 98.0, C-H in 2-butanone, CCC(C)=O 101.7